Conformers (computed, gas phase, atoms numbered as in the SMILES, hydrogens last, from a machine-learned potential, ±0.4 kJ/mol)

**C=CCOC/C=C\N(C)C**

| conformer | shape | ΔE (kJ/mol) |
| --- | --- | --- |
| 1 | C1-C2-C3-O4 -127°; C2-C3-O4-C5 -179°; C3-O4-C5-C6 62°; O4-C5-C6-C7 71°; C6-C7-N8-C9 12° | 0.00 |
| 2 | C1-C2-C3-O4 127°; C2-C3-O4-C5 -70°; C3-O4-C5-C6 179°; O4-C5-C6-C7 99°; C6-C7-N8-C9 170° | 3.88 |
| 3 | C1-C2-C3-O4 128°; C2-C3-O4-C5 178°; C3-O4-C5-C6 -178°; O4-C5-C6-C7 99°; C6-C7-N8-C9 169° | 4.54 |
| 4 | C1-C2-C3-O4 -1°; C2-C3-O4-C5 180°; C3-O4-C5-C6 -72°; O4-C5-C6-C7 124°; C6-C7-N8-C9 -7° | 4.77 |
| 5 | C1-C2-C3-O4 -125°; C2-C3-O4-C5 71°; C3-O4-C5-C6 179°; O4-C5-C6-C7 163°; C6-C7-N8-C9 -152° | 6.25 |

**C=CO[C@@H](/C=C/C(=O)O)c1ccco1**

| conformer | shape | ΔE (kJ/mol) |
| --- | --- | --- |
| 1 | C1-C2-O3-C4 1°; C2-O3-C4-C5 167°; O3-C4-C5-C6 0°; C5-C6-C7-O8 -1°; C6-C7-O9-H21 -180° | 0.00 |
| 2 | C1-C2-O3-C4 3°; C2-O3-C4-C5 166°; O3-C4-C5-C6 1°; C5-C6-C7-O8 -179°; C6-C7-O9-H21 -180° | 1.57 |
| 3 | C1-C2-O3-C4 -7°; C2-O3-C4-C5 81°; O3-C4-C5-C6 7°; C5-C6-C7-O8 2°; C6-C7-O9-H21 -180° | 2.68 |
| 4 | C1-C2-O3-C4 171°; C2-O3-C4-C5 171°; O3-C4-C5-C6 3°; C5-C6-C7-O8 1°; C6-C7-O9-H21 180° | 5.12 |
| 5 | C1-C2-O3-C4 -1°; C2-O3-C4-C5 77°; O3-C4-C5-C6 -135°; C5-C6-C7-O8 -178°; C6-C7-O9-H21 -180° | 5.34 |

**C=CO[C@@H](/C=C\C(=O)O)c1ccco1**

| conformer | shape | ΔE (kJ/mol) |
| --- | --- | --- |
| 1 | C1-C2-O3-C4 1°; C2-O3-C4-C5 165°; O3-C4-C5-C6 -151°; C5-C6-C7-O8 -4°; C6-C7-O9-H21 180° | 0.00 |
| 2 | C1-C2-O3-C4 2°; C2-O3-C4-C5 79°; O3-C4-C5-C6 -139°; C5-C6-C7-O8 -1°; C6-C7-O9-H21 -180° | 0.57 |
| 3 | C1-C2-O3-C4 173°; C2-O3-C4-C5 172°; O3-C4-C5-C6 -151°; C5-C6-C7-O8 -4°; C6-C7-O9-H21 180° | 4.69 |
| 4 | C1-C2-O3-C4 3°; C2-O3-C4-C5 165°; O3-C4-C5-C6 -141°; C5-C6-C7-O8 -2°; C6-C7-O9-H21 -180° | 4.81 |
| 5 | C1-C2-O3-C4 1°; C2-O3-C4-C5 76°; O3-C4-C5-C6 -144°; C5-C6-C7-O8 180°; C6-C7-O9-H21 179° | 8.43 |

**O=C(Oc1cnno1)[C@@H]1N[C@H]2N[C@@H]3CCS[C@@H]3[C@@H]2N1**

| conformer | shape | ΔE (kJ/mol) |
| --- | --- | --- |
| 1 | O1-C2-O3-C4 -3°; C2-O3-C4-C5 0°; O1-C2-C9-N10 97°; hydrogen bond N19-H···O1 2.26 Å | 0.00 |
| 2 | O1-C2-O3-C4 2°; C2-O3-C4-C5 -2°; O1-C2-C9-N10 -109° | 5.11 |
| 3 | O1-C2-O3-C4 1°; C2-O3-C4-C5 -2°; O1-C2-C9-N10 3°; hydrogen bond N10-H···O1 2.27 Å | 6.67 |
| 4 | O1-C2-O3-C4 -2°; C2-O3-C4-C5 -1°; O1-C2-C9-N10 102°; hydrogen bond N19-H···O1 2.26 Å | 7.10 |

**O=C(Oc1cnno1)[C@@H]1N[C@H]2N[C@@H]3CCS[C@H]3[C@@H]2N1**

| conformer | shape | ΔE (kJ/mol) |
| --- | --- | --- |
| 1 | O1-C2-O3-C4 -4°; C2-O3-C4-C5 0°; O1-C2-C9-N10 96°; hydrogen bond N19-H···O1 2.25 Å | 0.00 |
| 2 | O1-C2-O3-C4 3°; C2-O3-C4-C5 -3°; O1-C2-C9-N10 4° | 0.19 |
| 3 | O1-C2-O3-C4 -4°; C2-O3-C4-C5 -3°; O1-C2-C9-N10 -155° | 7.03 |
| 4 | O1-C2-O3-C4 -4°; C2-O3-C4-C5 -3°; O1-C2-C9-N10 -153° | 8.45 |
| 5 | O1-C2-O3-C4 -6°; C2-O3-C4-C5 113°; O1-C2-C9-N10 98°; hydrogen bond N19-H···O1 2.25 Å | 8.48 |

**Cc1ccc(COC(=N)CO)cc1**

| conformer | shape | ΔE (kJ/mol) |
| --- | --- | --- |
| 1 | C4-C5-C6-O7 79°; C5-C6-O7-C8 85°; C6-O7-C8-N9 2°; O7-C8-C10-O11 175°; C8-C10-O11-H24 -78° | 0.00 |
| 2 | C4-C5-C6-O7 77°; C5-C6-O7-C8 84°; C6-O7-C8-N9 5°; O7-C8-C10-O11 -172°; C8-C10-O11-H24 77° | 0.23 |
| 3 | C4-C5-C6-O7 106°; C5-C6-O7-C8 178°; C6-O7-C8-N9 -1°; O7-C8-C10-O11 173°; C8-C10-O11-H24 -77° | 1.30 |
| 4 | C4-C5-C6-O7 -149°; C5-C6-O7-C8 72°; C6-O7-C8-N9 -3°; O7-C8-C10-O11 179°; C8-C10-O11-H24 0°; hydrogen bond O11-H···N9 2.03 Å | 1.66 |
| 5 | C4-C5-C6-O7 -90°; C5-C6-O7-C8 179°; C6-O7-C8-N9 1°; O7-C8-C10-O11 180°; C8-C10-O11-H24 0°; hydrogen bond O11-H···N9 2.03 Å | 3.51 |